Electron affinities of radicals (calculated, isolated molecules, 298.15 K, ±2 kJ/mol)

radical: anion, electron affinity (kJ/mol)
[NH]CC(=O)OCO: [NH-]CC(=O)OCO, 126
N[CH]C(=O)OCO: N[CH-]C(=O)OCO, 131
[NH]CC=NN: [NH-]CC=NN, 132
[NH]N=CCN: [NH-]N=CCN, 137
[CH2]C(=O)Nc1cccc(NC(=O)CCl)c1: [CH2-]C(=O)Nc1cccc(NC(=O)CCl)c1, 205
CC(=O)Nc1cccc(NC(=O)[CH]Cl)c1: CC(=O)Nc1cccc(NC(=O)[CH-]Cl)c1, 217
O=C([CH]c1cccs1)CCO: O=C([CH-]c1cccs1)CCO, 222
O=C([CH]CO)Cc1cccs1: O=C([CH-]CO)Cc1cccs1, 229
[O]CCC(=O)Cc1cccs1: O=C(CC[O-])Cc1cccs1, 254
[O]OC(=O)c1ccc(F)o1: O=C(O[O-])c1ccc(F)o1, 258
CC(=O)[N]c1cccc(NC(=O)CCl)c1: CC(=O)[N-]c1cccc(NC(=O)CCl)c1, 283
[C]#CCCC(C)C(C)(C)C: [C-]#CCCC(C)C(C)(C)C, 284
CC(=O)Nc1cccc([N]C(=O)CCl)c1: CC(=O)Nc1cccc([N-]C(=O)CCl)c1, 306